Geometry (computed, gas phase, Å, at the energy minimum):

24
C8H14OS
H -0.22 3.28 0.74
C 0.37 1.21 0.94
H -3.15 0.59 -1.42
C 1.47 -2.24 0.23
H 2.80 -0.64 0.89
C 1.75 -0.91 0.90
H -0.32 0.84 1.70
C -0.15 -0.87 -0.60
H 1.40 -0.93 1.93
O 0.09 -2.18 -0.08
S -2.05 2.19 -0.15
H 2.06 -2.36 -0.68
H -2.16 -1.45 -0.85
H -1.89 -0.54 0.63
C -0.28 2.36 0.17
C 0.89 0.07 0.08
H 1.63 -3.11 0.87
H 0.24 2.53 -0.77
H -1.54 0.83 -2.07
H 1.23 1.62 1.48
C -2.10 0.68 -1.14
H 0.06 -0.89 -1.68
H 1.50 0.51 -0.71
C -1.63 -0.59 -0.43

Structure: C1C[C@@H]2CCSCC[C@@H]2O1

24
C8H14OS
O -1.41 1.06 -1.40
C 0.14 -2.29 -0.57
H -0.13 -2.45 0.47
H 1.58 0.95 1.82
H 1.54 -1.50 1.73
H 0.52 0.42 -1.58
H 3.08 -0.87 1.15
C -0.77 -1.25 -1.22
C -0.66 1.93 0.63
H 1.98 1.07 0.12
C 1.43 0.48 0.85
C 2.02 -0.92 0.93
H 0.04 2.68 0.25
H -0.92 2.19 1.66
H -0.61 -0.15 1.15
C -1.86 1.83 -0.29
H 0.03 -3.25 -1.08
H -1.79 -1.39 -0.84
H -2.22 2.78 -0.66
H -0.81 -1.41 -2.30
C -0.05 0.53 0.50
S 1.91 -1.92 -0.58
H -2.69 1.31 0.22
C -0.35 0.19 -0.97

Structure: C1C[C@@H]2CCSCC[C@H]2O1

25
C8H15NS
C 0.50 -1.87 0.78
H 1.04 2.40 -0.13
H -0.80 1.23 -2.23
H -0.89 1.87 2.93
H -1.29 -0.20 1.97
N -0.35 0.17 1.90
H -1.27 -2.04 -1.41
H 0.88 0.86 -1.90
H -0.08 -1.30 -2.46
C -0.34 -1.48 -1.42
C -0.36 1.60 2.02
C 0.74 -2.26 -0.67
H 1.31 -2.13 1.46
C 0.07 2.35 -0.61
H 1.73 -1.94 -0.98
C -0.51 -0.16 -0.63
S -1.16 2.59 0.70
H 0.68 -3.34 -0.84
H -0.42 -2.34 1.15
H 1.25 0.12 0.61
C 0.28 -0.36 0.70
C -0.08 1.07 -1.43
H -1.56 -0.02 -0.36
H -0.00 3.22 -1.26
H 0.67 1.95 2.09

Structure: C1C[C@@H]2CCSCN[C@H]2C1

36
C12H21NOS
H 1.86 0.50 1.26
C -0.19 -2.12 2.23
H 1.72 -1.39 2.92
C -0.49 -2.13 -0.81
C 0.25 0.72 -1.04
C 0.84 -0.34 -1.98
H 0.28 -2.96 1.73
H -2.06 1.70 -0.14
H -0.55 -2.49 3.19
H -2.24 2.25 1.53
H -1.25 -2.90 -0.93
N -1.36 -1.72 1.45
H 1.02 0.13 -2.95
H -1.95 -0.68 -0.24
C 1.08 2.01 -1.00
H -0.46 3.20 -1.92
C -1.52 2.03 0.75
C 1.20 -0.36 1.10
C -0.05 0.10 0.34
H 0.39 -2.62 -0.39
H 0.84 4.15 -1.21
H 1.81 -0.68 -1.61
S -0.72 3.62 0.43
C -1.02 -1.09 0.18
H 0.31 -2.26 -2.81
H 1.71 2.05 -0.11
H 0.40 -0.24 3.08
H 1.75 2.02 -1.86
O -0.65 1.05 1.25
C -0.12 -1.51 -2.15
C 0.22 3.26 -1.07
H -0.72 0.97 -1.48
H 1.75 -1.08 0.49
C 0.82 -1.00 2.43
H -1.03 -1.14 -2.64
H -1.88 -1.04 1.99

Structure: C1C[C@@H]2CCSCO[C@]23CCCN[C@@H]3C1

36
C12H21NOS
H 3.38 -1.33 -0.88
C 2.82 -0.42 -0.66
C -2.31 -1.08 -0.65
H -2.28 1.61 0.46
C -1.41 2.12 0.02
H 1.65 0.90 -1.94
H -0.80 -0.02 -2.71
H 3.55 0.39 -0.64
C 0.59 0.63 2.32
H 2.91 -0.32 1.51
H -1.76 2.90 -0.65
H 1.83 -1.56 0.92
H -2.83 -0.15 -0.91
H -1.75 -0.32 1.30
H -2.41 -1.73 -2.71
H -3.07 -1.77 -0.26
H -1.49 1.22 2.63
C -1.28 -0.79 0.44
H -0.34 2.15 3.54
C 0.45 -0.76 -1.31
H 0.28 -0.33 2.75
H 0.65 -1.76 -0.93
C -0.50 1.67 2.58
C 1.77 -0.17 -1.76
C 1.00 0.43 0.86
C -0.13 0.06 -0.13
C -1.67 -1.67 -1.90
S -0.59 3.01 1.37
N -0.51 -0.93 -2.39
H 1.49 0.92 2.85
C 2.17 -0.54 0.73
H -1.34 -2.69 -1.69
O -0.63 1.26 -0.75
H 2.08 -0.62 -2.70
H 1.36 1.40 0.50
H -0.84 -1.72 0.80

Structure: C1C[C@@H]2CCSCO[C@]23CCCN[C@H]3C1

24
C8H14S2
S 1.42 0.85 1.26
H -0.43 2.96 -0.50
H -1.94 0.02 1.33
C 2.78 -0.10 0.55
H 3.65 0.13 1.15
H 1.17 -3.22 -0.61
H -2.32 1.60 -1.25
H -0.77 -0.41 -1.44
C -0.70 2.09 0.10
H 2.95 0.26 -0.46
H -0.64 2.40 1.15
S 2.65 -1.89 0.56
H 1.34 -1.69 -1.44
C -1.98 0.09 0.24
H -0.91 -2.41 -0.07
H -2.80 -0.54 -0.11
H 0.89 1.09 -1.03
H -0.04 -1.64 1.24
C -2.10 1.55 -0.19
C 0.27 0.91 -0.14
C 1.18 -2.14 -0.46
C -0.14 -1.67 0.16
C -0.64 -0.33 -0.36
H -2.88 2.10 0.34

Structure: C1C[C@@H]2CCSCS[C@@H]2C1